**Enthalpies of homolysis, calculated (gas phase, 298.15 K, some bonds left out, ±0.7 kcal/mol)**

COc1ccncc1C#Cc1nnncc1S(C)(=O)=O:

bond,radicals formed,enthalpy of homolysis (kcal/mol)
C-O,methyl radical ([CH3]) + CS(=O)(=O)c1cnnnc1C#Cc1cnccc1[O],70.5
C-S,COc1ccncc1C#Cc1nnncc1[S](=O)=O + methyl radical ([CH3]),74.3
C-S,COc1ccncc1C#Cc1[c]cnnn1 + C[S](=O)=O,78.2
C-H,[CH2]Oc1ccncc1C#Cc1nnncc1S(C)(=O)=O + hydrogen atom ([H]),99.1
C-H,[CH2]S(=O)(=O)c1cnnnc1C#Cc1cnccc1OC + hydrogen atom ([H]),104.1
C-O,methoxy radical (C[O]) + CS(=O)(=O)c1cnnnc1C#Cc1[c]ccnc1,105.6
C-H,COc1c[c]ncc1C#Cc1nnncc1S(C)(=O)=O + hydrogen atom ([H]),107.7
C-H,COc1ccn[c]c1C#Cc1nnncc1S(C)(=O)=O + hydrogen atom ([H]),108.8
C-H,COc1ccncc1C#Cc1nnn[c]c1S(C)(=O)=O + hydrogen atom ([H]),110.3
C-H,COc1[c]cncc1C#Cc1nnncc1S(C)(=O)=O + hydrogen atom ([H]),113.7
C-C,[C]#Cc1cnccc1OC + CS(=O)(=O)c1[c]nnnc1,133.7
C-C,COc1[c]cncc1 + [C]#Cc1nnncc1S(C)(=O)=O,144.8

COc1ccnnc1NC(=O)c1cc[nH]c1C:

bond,radicals formed,enthalpy of homolysis (kcal/mol)
C-O,methyl radical ([CH3]) + Cc1[nH]ccc1C(=O)Nc1nnccc1[O],67.7
C-H,[CH2]c1[nH]ccc1C(=O)Nc1nnccc1OC + hydrogen atom ([H]),87.4
N-H,COc1ccnnc1NC(=O)C1=C(C)[N]C=C1 + hydrogen atom ([H]),93.8
C-O,methoxy radical (C[O]) + Cc1[nH]ccc1C(=O)Nc1[c]ccnn1,97.8
C-H,[CH2]Oc1ccnnc1NC(=O)c1cc[nH]c1C + hydrogen atom ([H]),98.3
N-H,COc1ccnnc1[N]C(=O)c1cc[nH]c1C + hydrogen atom ([H]),99.8
C-N,COc1[c]nncc1 + Cc1[nH]ccc1C([NH])=O,104.4
C-H,COc1c[c]nnc1NC(=O)c1cc[nH]c1C + hydrogen atom ([H]),109.0
C-C,COc1ccnnc1N[C]=O + Cc1[c]cc[nH]1,111.0
C-H,COc1[c]cnnc1NC(=O)c1cc[nH]c1C + hydrogen atom ([H]),112.0
C-C,COc1ccnnc1NC(=O)c1[c][nH]cc1 + methyl radical ([CH3]),112.4
C-H,COc1ccnnc1NC(=O)c1[c]c[nH]c1C + hydrogen atom ([H]),119.1
C-H,COc1ccnnc1NC(=O)c1c[c][nH]c1C + hydrogen atom ([H]),120.0